Conformers, computed (gas phase, atoms numbered as in the SMILES, hydrogens last, from a machine-learned potential, ±0.1 kcal/mol):

CN(C)/C=C\C(=O)OCCl:

| conformer | shape | relative energy (kcal/mol) |
| --- | --- | --- |
| 1 | C1-N2-C4-C5 16°; C4-C5-C6-O7 13°; C5-C6-O8-C9 -179°; C6-O8-C9-Cl10 -85° | 0.00 |
| 2 | C1-N2-C4-C5 -166°; C4-C5-C6-O7 12°; C5-C6-O8-C9 -175°; C6-O8-C9-Cl10 177° | 2.19 |
| 3 | C1-N2-C4-C5 166°; C4-C5-C6-O7 -11°; C5-C6-O8-C9 174°; C6-O8-C9-Cl10 -166° | 2.23 |
| 4 | C1-N2-C4-C5 -15°; C4-C5-C6-O7 162°; C5-C6-O8-C9 178°; C6-O8-C9-Cl10 -88° | 2.25 |
| 5 | C1-N2-C4-C5 -17°; C4-C5-C6-O7 166°; C5-C6-O8-C9 -179°; C6-O8-C9-Cl10 -173° | 4.11 |

CN(C)/C=C\C(=O)OCOC(F)(F)F:

| conformer | shape | relative energy (kcal/mol) |
| --- | --- | --- |
| 1 | C1-N2-C4-C5 -15°; C4-C5-C6-O7 -12°; C5-C6-O8-C9 179°; C6-O8-C9-O10 83°; O8-C9-O10-C11 88° | 0.00 |
| 2 | C1-N2-C4-C5 -16°; C4-C5-C6-O7 -10°; C5-C6-O8-C9 170°; C6-O8-C9-O10 -83°; O8-C9-O10-C11 -84° | 0.24 |
| 3 | C1-N2-C4-C5 -167°; C4-C5-C6-O7 12°; C5-C6-O8-C9 -175°; C6-O8-C9-O10 179°; O8-C9-O10-C11 91° | 1.75 |
| 4 | C1-N2-C4-C5 13°; C4-C5-C6-O7 -169°; C5-C6-O8-C9 177°; C6-O8-C9-O10 82°; O8-C9-O10-C11 96° | 2.66 |

CN(C)/C=C/C(=O)OC[SiH3]:

| conformer | shape | relative energy (kcal/mol) |
| --- | --- | --- |
| 1 | C1-N2-C4-C5 -160°; C4-C5-C6-O7 0°; C5-C6-O8-C9 179°; C6-O8-C9-Si10 175° | 0.00 |
| 2 | C1-N2-C4-C5 -161°; C4-C5-C6-O7 1°; C5-C6-O8-C9 179°; C6-O8-C9-Si10 -86° | 0.31 |
| 3 | C1-N2-C4-C5 7°; C4-C5-C6-O7 0°; C5-C6-O8-C9 180°; C6-O8-C9-Si10 -85° | 0.34 |
| 4 | C1-N2-C4-C5 -159°; C4-C5-C6-O7 -178°; C5-C6-O8-C9 -179°; C6-O8-C9-Si10 -179° | 0.91 |

CN(C)/C=C\C(=O)OC[SiH3]:

| conformer | shape | relative energy (kcal/mol) |
| --- | --- | --- |
| 1 | C1-N2-C4-C5 -15°; C4-C5-C6-O7 -13°; C5-C6-O8-C9 175°; C6-O8-C9-Si10 -178° | 0.00 |
| 2 | C1-N2-C4-C5 16°; C4-C5-C6-O7 14°; C5-C6-O8-C9 -176°; C6-O8-C9-Si10 -85° | 0.26 |
| 3 | C1-N2-C4-C5 164°; C4-C5-C6-O7 -11°; C5-C6-O8-C9 175°; C6-O8-C9-Si10 -82° | 0.45 |
| 4 | C1-N2-C4-C5 15°; C4-C5-C6-O7 -160°; C5-C6-O8-C9 178°; C6-O8-C9-Si10 -172° | 2.50 |

CN(C)/C=C\C(=O)OCc1ccco1:

| conformer | shape | relative energy (kcal/mol) |
| --- | --- | --- |
| 1 | C1-N2-C4-C5 -166°; C4-C5-C6-O7 16°; C5-C6-O8-C9 -179°; C6-O8-C9-C10 -81°; O8-C9-C10-C11 93° | 0.00 |
| 2 | C1-N2-C4-C5 -15°; C4-C5-C6-O7 -14°; C5-C6-O8-C9 178°; C6-O8-C9-C10 82°; O8-C9-C10-C11 -95° | 0.00 |
| 3 | C1-N2-C4-C5 15°; C4-C5-C6-O7 10°; C5-C6-O8-C9 -174°; C6-O8-C9-C10 173°; O8-C9-C10-C11 108° | 0.83 |

CN(C)COC(=O)/C=C/C(F)F:

| conformer | shape | relative energy (kcal/mol) |
| --- | --- | --- |
| 1 | C1-N2-C4-O5 61°; N2-C4-O5-C6 99°; C4-O5-C6-O7 2°; O5-C6-C8-C9 177°; C8-C9-C10-F11 6° | 0.00 |
| 2 | C1-N2-C4-O5 69°; N2-C4-O5-C6 -100°; C4-O5-C6-O7 -1°; O5-C6-C8-C9 178°; C8-C9-C10-F11 7° | 0.06 |
| 3 | C1-N2-C4-O5 65°; N2-C4-O5-C6 -178°; C4-O5-C6-O7 0°; O5-C6-C8-C9 178°; C8-C9-C10-F11 7° | 0.37 |
| 4 | C1-N2-C4-O5 -65°; N2-C4-O5-C6 180°; C4-O5-C6-O7 0°; O5-C6-C8-C9 2°; C8-C9-C10-F11 -126° | 0.98 |